Calculated isomers (isolated molecules, 298.15 K)

**C7H12O3 (±0.8 kJ/mol)**

{"isomer": "COC(=O)C/C=C\\CCO", "relative_enthalpy_kj_per_mol": 0}
{"isomer": "COC(=O)C/C=C/CCO", "relative_enthalpy_kj_per_mol": 0}

**C15H24F4N2 (±1.3 kJ/mol)**

{"isomer": "N[C@H]1CC[C@H]2[C@@H](CC[C@@H]2F)[C@@H]1[C@H](NC1CCC1)C(F)(F)F", "relative_enthalpy_kj_per_mol": 7}
{"isomer": "N[C@H]1CC[C@@H]2[C@H](CC[C@H]2F)[C@H]1[C@@H](NC1CCC1)C(F)(F)F", "relative_enthalpy_kj_per_mol": 0}
{"isomer": "N[C@H]1CC[C@H]2[C@H](CC[C@@H]2F)[C@@H]1[C@@H](NC1CCC1)C(F)(F)F", "relative_enthalpy_kj_per_mol": 1}
{"isomer": "N[C@H]1CC[C@H]2[C@H](CC[C@H]2F)[C@@H]1[C@H](NC1CCC1)C(F)(F)F", "relative_enthalpy_kj_per_mol": 21}

**C16H15N3O (±4 kJ/mol)**

{"isomer": "CC(=O)N(c1cn[nH]c1)c1cc(C)cc2ccccc12", "relative_enthalpy_kj_per_mol": 0}
{"isomer": "C#C[C@H](Cc1ccncn1)Cc1ccc(N)cc1C=O", "relative_enthalpy_kj_per_mol": 190}
{"isomer": "CCOc1nnccc1Cc1cnc2ccccc2c1", "relative_enthalpy_kj_per_mol": 100}
{"isomer": "CN(C)c1ccccc1Oc1ccc2cnncc2c1", "relative_enthalpy_kj_per_mol": 171}

**C12H8F3NO2 (±1.2 kJ/mol)**

{"isomer": "C#CCC(=O)O/N=C/c1ccc(C(F)(F)F)cc1", "relative_enthalpy_kj_per_mol": 0}
{"isomer": "C#CCC(=O)O/N=C\\c1ccc(C(F)(F)F)cc1", "relative_enthalpy_kj_per_mol": 9}